Vibrations, calculated (gas phase, harmonic):

**COC(=O)[C@H]1C[C@@]2(Cl)NCNC[C@H](N(C)C)[C@@H]2N1C(C)(C)C, C15H29ClN4O2**

Vibrational wavenumbers, cm⁻¹: 46, 64, 72, 75, 101, 111, 114, 134, 150, 164, 181, 191, 200, 224, 237, 241, 255, 261, 274, 284, 306, 309, 316, 325, 332, 351, 367, 372, 383, 409, 416, 429, 463, 470, 476, 492, 526, 559, 570, 587, 631, 677, 687, 702, 757, 778, 805, 809, 847, 884, 907, 925, 946, 947, 954, 960, 974, 998, 1031, 1048, 1050, 1063, 1069, 1074, 1089, 1102, 1110, 1122, 1134, 1143, 1169, 1180, 1186, 1203, 1211, 1219, 1223, 1242, 1249, 1257, 1276, 1279, 1298, 1301, 1320, 1333, 1357, 1362, 1374, 1381, 1395, 1402, 1407, 1408, 1414, 1416, 1430, 1437, 1471, 1477, 1481, 1485, 1490, 1493, 1494, 1495, 1497, 1498, 1503, 1507, 1511, 1513, 1517, 1519, 1524, 1531, 1533, 1799, 2917, 2940, 2946, 3024, 3030, 3043, 3050, 3056, 3060, 3061, 3083, 3085, 3087, 3088, 3092, 3098, 3116, 3123, 3128, 3130, 3133, 3142, 3148, 3150, 3153, 3158, 3178, 3507, 3564
Zero-point energy: 1180.8 kJ/mol
Entropy at 298.15 K (vibrations below 60 cm^-1 counted as 60): 648.5 J/(mol K)
Rotational constants (GHz): 0.392, 0.212, 0.200

**COC(=O)[C@H]1C[C@@]2(NN)C[C@H]2[C@@H]1C(F)F, C9H14F2N2O2**

Vibrational wavenumbers, cm⁻¹: 30, 56, 74, 85, 106, 133, 146, 159, 171, 220, 255, 284, 297, 322, 341, 376, 426, 444, 475, 541, 601, 645, 686, 723, 782, 793, 816, 869, 879, 914, 936, 961, 982, 993, 1020, 1032, 1056, 1058, 1078, 1093, 1115, 1146, 1166, 1172, 1186, 1214, 1220, 1228, 1243, 1272, 1289, 1309, 1318, 1334, 1346, 1390, 1405, 1420, 1438, 1480, 1493, 1497, 1500, 1509, 1517, 1683, 1788, 3053, 3066, 3083, 3084, 3100, 3103, 3149, 3149, 3182, 3184, 3243, 3444, 3523, 3563
Zero-point energy: 624.8 kJ/mol
Entropy at 298.15 K (vibrations below 60 cm^-1 counted as 60): 511.5 J/(mol K)
Rotational constants (GHz): 0.647, 0.528, 0.352